**Calculated electron affinities of radicals (gas phase, 298.15 K, ±2 kJ/mol)**

radical,anion,electron affinity (kJ/mol)
[CH2]S(=O)(=O)C1C=CNC=C1,[CH2-]S(=O)(=O)C1C=CNC=C1,204
CS(=O)(=O)[C]1C=CNC=C1,CS(=O)(=O)[C-]1C=CNC=C1,105
CS(=O)(=O)C1C=C[N]C=C1,CS(=O)(=O)C1C=C[N-]C=C1,225
NC([O])(F)CCl,NC([O-])(F)CCl,318
[CH2]C(=O)Nc1ccc(Cc2ccccc2)s1,[CH2-]C(=O)Nc1ccc(Cc2ccccc2)s1,199
CC(=O)[N]c1ccc(Cc2ccccc2)s1,CC(=O)[N-]c1ccc(Cc2ccccc2)s1,244